Enthalpies of isomers (calculated, gas phase, 298.15 K, ±0.2 kcal/mol)

C12H14N2O2

isomer: enthalpy above the lowest of these (kcal/mol)
CO/C(CCO)=N/Cc1ccc(C#N)cc1: 0.0
CO/C(CCO)=N\Cc1ccc(C#N)cc1: 0.0

C12H16O

CO/C=C/c1cccc(C(C)C)c1: 0.0
CO/C=C\c1cccc(C(C)C)c1: 0.7

C10H13FO2

O[C@@H](CCF)[C@@H](O)c1ccccc1: 0.0
O[C@H](CCF)[C@@H](O)c1ccccc1: 0.9

C12H12O

C=C(/C=C/C=O)Cc1ccccc1: 0.0
C=C(/C=C\C=O)Cc1ccccc1: 5.0